## Electron affinities of radicals, computed (gas phase, 298.15 K, ±0.5 kcal/mol)

radical: anion | electron affinity (kcal/mol)
- C1CCC2COCCCC2[N]C1: C1CCC2COCCCC2[N-]C1 | 24.1
- CC(=O)OC1CC(C[NH])C(=O)O1: CC(=O)OC1CC(C[NH-])C(=O)O1 | 32.9
- C#CC[CH]C(=O)N(C)CC(=O)OC: C#CC[CH-]C(=O)N(C)CC(=O)OC | 42.2
- [CH2]C(=O)NCOc1ccccc1: [CH2-]C(=O)NCOc1ccccc1 | 45.6
- C#CCCC(=O)N(C)[CH]C(=O)OC: C#CCCC(=O)N(C)[CH-]C(=O)OC | 46.7
- CC(=O)OC1C[C](CN)C(=O)O1: CC(=O)OC1C[C-](CN)C(=O)O1 | 48.5
- [CH2]C(=O)OCC=CC(=O)CBr: [CH2-]C(=O)OCC=CC(=O)CBr | 50.1
- [CH2]C(=O)OC1CC(CN)C(=O)O1: [CH2-]C(=O)OC1CC(CN)C(=O)O1 | 51.5
- CC(=O)OCC=CC(=O)[CH]Br: CC(=O)OCC=CC(=O)[CH-]Br | 52.6
- CC(=O)c1nc2ccc(C[O])cc2[nH]1: CC(=O)c1nc2ccc(C[O-])cc2[nH]1 | 56.0
- [CH2]C(=O)c1nc2ccc(CO)cc2[nH]1: [CH2-]C(=O)c1nc2ccc(CO)cc2[nH]1 | 58.8
- [CH2]S(=O)(=O)c1nncs1: [CH2-]S(=O)(=O)c1nncs1 | 66.6
- CSc1nc(C(=O)O)c([S])c(C(C)C)c1Br: CSc1nc(C(=O)O)c([S-])c(C(C)C)c1Br | 68.1
- [NH]C(O)=CC(=O)Cc1cccs1: [NH-]C(O)=CC(=O)Cc1cccs1 | 68.5
- NC([O])=CC(=O)Cc1cccs1: NC([O-])=CC(=O)Cc1cccs1 | 68.9
- CC(=O)[N]COc1ccccc1: CC(=O)[N-]COc1ccccc1 | 73.0
- [C]#CCCC(=O)N(C)CC(=O)OC: [C-]#CCCC(=O)N(C)CC(=O)OC | 75.6
- [C]#CCCN(C)[N+](=O)[O-]: [C-]#CCCN(C)[N+](=O)[O-] | 78.2
- CC(=O)C1=Nc2ccc(CO)cc2[N]1: CC(=O)c1nc2ccc(CO)cc2[n-]1 | 84.8